**Reaction thermochemistry (computed, isolated molecules, 298.15 K, ±0.03 eV)**

{"reaction": "CCCCC(=C=O)COC -> C=CCCC(=C=O)COC + [H][H]", "delta_h_ev": 1.295, "delta_g_ev": 0.933}